Reaction enthalpies from bond strengths, calculated (gas phase, 298.15 K, bond dissociation enthalpies in kJ/mol, machine-learned potential, ±2 kJ/mol):

CCC(N)C(=O)NCN(C)C + [H][H] → CCC(N)C(=O)NC + CNC; broken C-N in CCC(N)C(=O)NCN(C)C 315.5, H-H in [H][H] 435.4; formed C-H in CCC(N)C(=O)NC 389.3, N-H in CNC 392.6; ΔH 750.9 - 781.9 = -31.0 kJ/mol

CCC(N)C(=O)NCS + C → CC(N)C(=O)NCS + CC; broken C-C in CCC(N)C(=O)NCS 319.1, C-H in C 438.0; formed C-C in CC(N)C(=O)NCS 324.8, C-H in CC 422.8; ΔH 757.1 - 747.6 = 9.5 kJ/mol